# Tautomeric equilibria, computed (gas phase, 298.15 K, ±1.5 kJ/mol)

tautomer A: tautomer B | ΔH (A to B) (kJ/mol) | ΔG (A to B) (kJ/mol)
C=C(C)C(O)CC=O: C=C(C)C(O)C=CO | 30 | 30